A molecule relaxed and distorted, computed positions (nm). Atoms in the order of the SMILES, hydrogens last

C/C=C\C(=O)OCS

698.7 kJ/mol higher:
C1: at (-0.0863, -0.2479, -0.0719)
C2: at (0.0201, -0.2079, 0.0622)
C3: at (0.0719, -0.0849, 0.0525)
C4: at (0.0427, 0.0492, 0.0002)
O5: at (-0.0558, 0.0759, -0.0937)
O6: at (0.0847, 0.1391, 0.0624)
C7: at (0.0600, 0.2542, -0.0068)
S8: at (-0.0786, 0.3286, 0.0484)
H9: at (-0.1740, -0.3046, -0.0017)
H10: at (-0.0854, -0.1637, -0.1137)
H11: at (-0.0412, -0.3318, -0.1374)
H12: at (0.0599, -0.2915, 0.0998)
H13: at (0.1504, -0.0941, 0.1550)
H14: at (0.1325, 0.3622, 0.0375)
H15: at (0.0679, 0.2633, -0.1039)
H16: at (-0.1685, 0.2299, -0.0103)

Relaxed:
C1: at (-0.0755, -0.2485, -0.0607)
C2: at (0.0230, -0.2094, 0.0441)
C3: at (0.0696, -0.0871, 0.0731)
C4: at (0.0314, 0.0374, 0.0042)
O5: at (-0.0425, 0.0498, -0.0906)
O6: at (0.0929, 0.1427, 0.0628)
C7: at (0.0621, 0.2694, 0.0051)
S8: at (-0.0983, 0.3349, 0.0533)
H9: at (-0.1596, -0.3002, -0.0142)
H10: at (-0.1120, -0.1634, -0.1169)
H11: at (-0.0294, -0.3196, -0.1294)
H12: at (0.0614, -0.2904, 0.1051)
H13: at (0.1407, -0.0747, 0.1535)
H14: at (0.1368, 0.3376, 0.0440)
H15: at (0.0683, 0.2629, -0.1031)
H16: at (-0.1690, 0.2586, -0.0306)